# Bond dissociation enthalpies (computed, gas phase, 298.15 K, some bonds left out, machine-learned potential, ±2 kJ/mol)

## O=C(CCCO)N=Cc1ccc([N+](=O)[O-])cc1

bond: radicals formed | bond dissociation enthalpy (kJ/mol)
C-C: O=[C]N=Cc1ccc([N+](=O)[O-])cc1 + [CH2]CCO | 279.5
C-C: [CH2]C(=O)N=Cc1ccc([N+](=O)[O-])cc1 + [CH2]CO | 360.3
C-C: [CH2]CC(=O)N=Cc1ccc([N+](=O)[O-])cc1 + [CH2]O | 367.6
C-O: [CH2]CCC(=O)N=Cc1ccc([N+](=O)[O-])cc1 + hydroxyl radical, [OH] | 400.4
C-N: O=[C]CCCO + [N]=Cc1ccc([N+](=O)[O-])cc1 | 333.1
C-C: [CH]=NC(=O)CCCO + O=[N+]([O-])c1cc[c]cc1 | 451.3
C-H: O=C([CH]CCO)N=Cc1ccc([N+](=O)[O-])cc1 + hydrogen atom, [H] | 389.1
C-H: O=C(C[CH]CO)N=Cc1ccc([N+](=O)[O-])cc1 + hydrogen atom, [H] | 414.5
C-H: O=C(CC[CH]O)N=Cc1ccc([N+](=O)[O-])cc1 + hydrogen atom, [H] | 390.6
O-H: [O]CCCC(=O)N=Cc1ccc([N+](=O)[O-])cc1 + hydrogen atom, [H] | 440.2
C-H: O=C(CCCO)N=[C]c1ccc([N+](=O)[O-])cc1 + hydrogen atom, [H] | 423.0
C-H: O=C(CCCO)N=Cc1[c]cc([N+](=O)[O-])cc1 + hydrogen atom, [H] | 479.6
C-H: O=C(CCCO)N=Cc1c[c]c([N+](=O)[O-])cc1 + hydrogen atom, [H] | 483.8

## C1CCC2NSCC2C1

C-H: [CH]1CCC2NSCC2C1 + hydrogen atom, [H] | 414.4
C-H: [CH]1CCC2CSNC2C1 + hydrogen atom, [H] | 413.2
C-H: [CH]1CCCC2CSNC12 + hydrogen atom, [H] | 418.5
C-H: C1CCC2CSN[C]2C1 + hydrogen atom, [H] | 393.0
N-H: C1CCC2[N]SCC2C1 + hydrogen atom, [H] | 327.7
C-H: [CH]1SNC2CCCCC12 + hydrogen atom, [H] | 386.2
C-H: C1CCC2NSC[C]2C1 + hydrogen atom, [H] | 402.8
C-H: [CH]1CCCC2NSCC12 + hydrogen atom, [H] | 414.3

## C=C(C)CC(N)=S

C-C: C=[C]CC(N)=S + methyl radical, [CH3] | 421.0
C-C: C=[C]C + [CH2]C(N)=S | 377.4
C-C: [CH2]C(=C)C + N[C]=S | 305.7
C-N: C=C(C)C[C]=S + amino radical, [NH2] | 416.0
C-H: [CH]=C(C)CC(N)=S + hydrogen atom, [H] | 468.8
C-H: [CH2]C(=C)CC(N)=S + hydrogen atom, [H] | 374.3
C-H: C=C(C)[CH]C(N)=S + hydrogen atom, [H] | 355.2
N-H: C=C(C)CC([NH])=S + hydrogen atom, [H] | 401.2

## CS(=O)(=O)c1ccc([N+](=O)[O-])s1

C-S: methyl radical, [CH3] + O=[N+]([O-])c1ccc([S](=O)=O)s1 | 306.7
C-S: C[S](=O)=O + O=[N+]([O-])c1cc[c]s1 | 350.2
C-H: [CH2]S(=O)(=O)c1ccc([N+](=O)[O-])s1 + hydrogen atom, [H] | 435.6
C-H: CS(=O)(=O)c1[c]cc([N+](=O)[O-])s1 + hydrogen atom, [H] | 492.5
C-H: CS(=O)(=O)c1c[c]c([N+](=O)[O-])s1 + hydrogen atom, [H] | 496.6
C-N: CS(=O)(=O)c1cc[c]s1 + O=[N+][O-] | 300.7

## C=Cc1cccc(-c2ccc(C)cc2)c1

C-C: vinyl radical, [CH]=C + Cc1ccc(-c2c[c]ccc2)cc1 | 484.4
C-C: C=Cc1c[c]ccc1 + Cc1cc[c]cc1 | 495.0
C-C: C=Cc1cccc(-c2cc[c]cc2)c1 + methyl radical, [CH3] | 433.0
C-H: [CH]=Cc1cccc(-c2ccc(C)cc2)c1 + hydrogen atom, [H] | 468.2
C-H: C=[C]c1cccc(-c2ccc(C)cc2)c1 + hydrogen atom, [H] | 432.4
C-H: C=Cc1[c]ccc(-c2ccc(C)cc2)c1 + hydrogen atom, [H] | 470.5
C-H: C=Cc1c[c]cc(-c2ccc(C)cc2)c1 + hydrogen atom, [H] | 470.8
C-H: C=Cc1cc[c]c(-c2ccc(C)cc2)c1 + hydrogen atom, [H] | 472.0
C-H: C=Cc1cccc(-c2[c]cc(C)cc2)c1 + hydrogen atom, [H] | 470.0
C-H: C=Cc1cccc(-c2c[c]c(C)cc2)c1 + hydrogen atom, [H] | 470.6
C-H: [CH2]c1ccc(-c2cccc(C=C)c2)cc1 + hydrogen atom, [H] | 371.6
C-H: C=Cc1[c]c(-c2ccc(C)cc2)ccc1 + hydrogen atom, [H] | 468.5

## O=S(=O)(Cc1ccccc1)NCC1CC1

C-S: O=[S](=O)NCC1CC1 + benzyl radical, [CH2]c1ccccc1 | 266.5
C-C: [CH2]S(=O)(=O)NCC1CC1 + phenyl radical, [c]1ccccc1 | 446.6
N-S: O=[S](=O)Cc1ccccc1 + [NH]CC1CC1 | 319.0
C-N: [NH]S(=O)(=O)Cc1ccccc1 + [CH2]C1CC1 | 368.5
C-C: [CH2]NS(=O)(=O)Cc1ccccc1 + [CH]1CC1 | 403.4
C-H: O=S(=O)([CH]c1ccccc1)NCC1CC1 + hydrogen atom, [H] | 388.3
C-H: O=S(=O)(Cc1[c]cccc1)NCC1CC1 + hydrogen atom, [H] | 473.3
C-H: O=S(=O)(Cc1c[c]ccc1)NCC1CC1 + hydrogen atom, [H] | 472.0
C-H: O=S(=O)(Cc1cc[c]cc1)NCC1CC1 + hydrogen atom, [H] | 472.6
N-H: O=S(=O)(Cc1ccccc1)[N]CC1CC1 + hydrogen atom, [H] | 423.6
C-H: O=S(=O)(Cc1ccccc1)N[CH]C1CC1 + hydrogen atom, [H] | 391.0
C-H: O=S(=O)(Cc1ccccc1)NC[C]1CC1 + hydrogen atom, [H] | 448.4
C-H: O=S(=O)(Cc1ccccc1)NCC1[CH]C1 + hydrogen atom, [H] | 455.1

## O=Cc1cc(C=O)nc(Cl)n1

C-C: formyl radical, [CH]=O + O=Cc1c[c]nc(Cl)n1 | 384.1
C-Cl: O=Cc1cc(C=O)n[c]n1 + chlorine atom, [Cl] | 391.3
C-H: O=Cc1[c]c(C=O)nc(Cl)n1 + hydrogen atom, [H] | 498.9